**Computed geometry (isolated molecules, Å, at the energy minimum)**

27
C10H9N5O3
C 0.444 1.789 -3.805
H -1.606 -0.334 -2.667
N -0.597 0.996 -3.990
N 0.908 1.698 -2.537
N -0.717 -2.570 5.233
C -0.593 -1.953 3.891
C -1.380 -1.814 1.790
C -0.410 -0.867 1.435
H 0.498 2.538 -5.765
H 2.091 2.431 -5.005
N -1.474 -2.350 2.997
C 0.121 0.797 -1.865
C -0.805 0.376 -2.789
C 0.411 -1.028 3.670
H -1.159 -0.771 -0.465
O 0.103 -2.213 6.071
H -2.108 -2.146 1.058
H 1.682 2.183 -2.115
H 1.090 -0.760 4.462
N -0.437 -0.393 0.125
H 1.267 0.261 2.170
O -1.607 -3.375 5.414
H 0.979 3.721 -4.542
C 0.410 0.514 -0.459
C 1.043 2.675 -4.837
O 1.336 1.058 0.120
C 0.508 -0.465 2.405

Structure: Cc1ncc(C(=O)Nc2ccc([N+](=O)[O-])nc2)[nH]1

21
C7H8BNO4
C 0.567 -0.243 -0.414
H -0.159 -1.776 -2.674
H 2.653 1.358 -0.714
C -0.565 -2.120 -1.724
H -2.110 2.835 3.366
H 1.246 1.386 0.845
H -2.834 0.260 1.277
O 2.931 0.524 -1.090
O -2.151 2.118 2.721
C -1.865 0.140 0.811
C 0.419 0.754 0.544
N -1.763 -0.821 -0.108
O 2.290 -1.638 -1.662
C -0.916 2.026 2.190
C -0.804 0.959 1.173
O -0.011 2.750 2.521
B 1.974 -0.451 -1.082
H 3.183 -1.625 -2.016
H -1.578 -2.482 -1.864
H 0.072 -2.937 -1.391
C -0.581 -1.017 -0.708

Structure: Cc1ncc(C(=O)O)cc1B(O)O

26
C10H11NO4
C -1.742 2.034 -0.467
C 2.360 -2.263 0.570
C -0.185 0.203 0.511
H 1.774 -3.427 -2.443
C -1.170 4.745 1.795
O 0.589 -0.108 1.381
C 0.010 -1.911 -0.440
H 1.899 -1.218 -1.260
C 1.533 -2.057 -0.668
C 1.194 -3.291 -1.535
O 2.383 -3.319 1.158
H -2.203 1.568 -1.318
O -0.561 -0.605 -0.494
C -1.282 3.525 0.965
N -2.019 3.334 -0.087
O -0.534 2.459 1.321
H 1.239 -4.191 -0.927
H -1.074 -3.461 -1.650
H -1.841 5.500 1.400
H -0.345 -2.112 -2.555
H -0.285 -2.403 0.486
H 2.931 -1.400 0.942
H -1.434 4.525 2.827
C -0.838 1.505 0.393
C -0.249 -2.755 -1.683
H -0.149 5.121 1.780

Structure: Cc1ncc(C(=O)O[C@H]2CC[C@@H]2C=O)o1

31
C10H15BrN2O2S
C -0.054 1.058 -1.293
Br -0.324 -1.350 2.050
H 0.596 -1.199 -4.126
H -2.061 0.599 2.235
H 0.246 3.471 -0.034
H -1.474 3.203 -0.378
H 1.413 2.135 1.720
O 1.089 -3.902 -1.576
H 1.709 -2.281 -3.263
C 0.291 -1.562 -0.732
H -0.153 2.091 -1.586
C 0.409 -1.067 -2.048
C 0.441 1.912 2.162
H 0.537 1.018 2.768
N 0.240 0.236 -2.291
H -0.974 3.894 1.160
C 0.701 -1.873 -3.282
N 1.750 -3.418 0.699
S 0.552 -3.310 -0.399
C -0.246 0.701 0.045
C -2.013 1.519 1.663
C -0.625 1.786 1.065
H 2.655 -3.180 0.322
O -0.635 -3.807 0.203
H 0.024 -2.715 -3.389
H 1.543 -3.004 1.595
H -2.762 1.469 0.872
C -0.708 3.165 0.397
H 0.175 2.738 2.822
H -2.278 2.342 2.328
C -0.066 -0.668 0.293

Structure: Cc1ncc(C(C)(C)C)c(Br)c1S(N)(=O)=O

39
C17H17N3O2
N 2.110 3.664 -2.686
C 0.940 0.577 -1.259
H 0.005 -1.221 0.349
C -2.300 0.406 0.260
C -2.348 -0.442 -2.118
C -2.413 -0.704 -0.750
O 1.239 0.469 2.935
H 2.562 3.319 -4.660
H -2.420 -1.313 -4.082
H 1.667 -2.637 2.101
H -3.290 0.594 0.682
H -1.729 -0.750 1.984
C 0.645 0.778 0.030
C 0.971 -0.565 2.070
N -2.577 -1.942 -0.267
C 2.541 0.824 4.953
C 0.072 -0.290 0.917
C -2.639 -2.777 -2.520
C 2.068 -0.068 3.869
H -1.270 0.949 2.066
H -2.732 -3.629 -3.177
C -1.339 0.085 1.403
H 1.770 0.720 -4.130
H -1.991 1.319 -0.251
H -2.200 0.572 -2.464
O 1.629 2.843 -1.667
C 2.203 2.893 -3.738
C 1.638 -1.648 2.520
H 0.788 -0.397 -1.708
C 1.450 1.598 -2.149
C 1.797 1.564 -3.466
H -2.817 -3.932 -0.715
N 2.338 -1.315 3.679
C -2.466 -1.493 -3.017
C -2.687 -2.945 -1.142
H 3.195 0.257 5.607
H 0.799 1.757 0.470
H 3.088 1.670 4.541
H 1.701 1.210 5.528

Structure: Cc1ncc([C@H](/C=C/c2ccno2)CCc2ccccn2)o1